Bonds broken and formed (calculated, gas phase, 298.15 K, bond dissociation enthalpies in kJ/mol, ±2 kJ/mol)

CC(C)=NO + hydrogen, [H][H] → CC=NO + methane, C
Broken: C-C in CC(C)=NO 406.1, H-H in hydrogen, [H][H] 435.4
Formed: C-H in CC=NO 435.7, C-H in methane, C 438.0
ΔH = 841.5 - 873.7 = -32.2 kJ/mol

CC(C)C(Cc1ccncc1)=NO + hydrogen bromide, Br → Brc1ccncc1 + CC(=NO)C(C)C
Broken: C-C in CC(C)C(Cc1ccncc1)=NO 378.6, Br-H in hydrogen bromide, Br 364.7
Formed: C-Br in Brc1ccncc1 339.1, C-H in CC(=NO)C(C)C 376.8
ΔH = 743.3 - 715.9 = 27.4 kJ/mol